**Reaction enthalpies from bond strengths (calculated, isolated molecules, 298.15 K, bond dissociation enthalpies in kJ/mol, ±2 kJ/mol)**

COc1ccc(C2CNC2=O)cc1 + CCl (chloromethane) -> C (methane) + COc1ccc(C2C(=O)NC2Cl)cc1
Broken: H-C in COc1ccc(C2CNC2=O)cc1 410.3, C-Cl in CCl (chloromethane) 349.7
Formed: H-C in C (methane) 438.0, C-Cl in COc1ccc(C2C(=O)NC2Cl)cc1 354.4
ΔH = 760.0 - 792.4 = -32.4 kJ/mol

COc1ccc(CSSC)cc1 + ClCl (chlorine) -> CSSCCl + COc1ccc(Cl)cc1
Broken: C-C in COc1ccc(CSSC)cc1 417.9, Cl-Cl in ClCl (chlorine) 242.0
Formed: C-Cl in CSSCCl 323.3, C-Cl in COc1ccc(Cl)cc1 408.1
ΔH = 659.9 - 731.4 = -71.5 kJ/mol

N=C(N)CF + ClCl (chlorine) -> NCl + N=C(Cl)CF
Broken: N-C in N=C(N)CF 411.6, Cl-Cl in ClCl (chlorine) 242.0
Formed: N-Cl in NCl 256.4, C-Cl in N=C(Cl)CF 358.7
ΔH = 653.6 - 615.1 = 38.5 kJ/mol

O=C(O)C1CCC(c2ccccc2)CC1 + Cl (hydrogen chloride) -> O=C(O)Cl + c1ccc(C2CCCCC2)cc1 (phenylcyclohexane)
Broken: C-C in O=C(O)C1CCC(c2ccccc2)CC1 385.0, Cl-H in Cl (hydrogen chloride) 431.1
Formed: C-Cl in O=C(O)Cl 352.0, C-H in c1ccc(C2CCCCC2)cc1 (phenylcyclohexane) 414.4
ΔH = 816.1 - 766.4 = 49.7 kJ/mol